Computed positions (bohr) and forces (hartree/bohr, ±0.00018), a distorted molecule. Atoms in the order of the SMILES, hydrogens last

## C#CCC(=O)COc1ccccc1

Energy above the relaxed shape: 0.1648 hartree

C1: at (-7.417, -1.820, -0.822); force (0.0036, -0.0075, 0.0043)
C2: at (-5.572, -1.799, 0.598); force (-0.0679, 0.0285, -0.0498)
C3: at (-3.532, -0.952, 2.109); force (-0.0156, -0.0313, 0.0663)
C4: at (-2.846, 1.849, 2.454); force (0.0219, -0.2227, -0.4248)
O5: at (-2.945, 2.804, 4.159); force (-0.0223, 0.2271, 0.4061)
C6: at (-2.113, 3.180, -0.079); force (0.0579, -0.0908, 0.0038)
O7: at (-0.884, 1.458, -2.080); force (-0.0450, 0.0396, 0.0610)
C8: at (1.209, 0.332, -1.184); force (0.0008, -0.0250, -0.1204)
C9: at (2.544, 0.947, 0.775); force (0.0886, 0.0689, 0.1384)
C10: at (5.194, 0.293, 1.393); force (-0.0559, -0.0661, -0.1186)
C11: at (6.260, -1.421, -0.513); force (-0.0578, 0.0455, 0.0428)
C12: at (4.792, -2.140, -2.567); force (-0.0193, -0.0082, -0.0583)
C13: at (2.327, -1.152, -3.160); force (0.0522, -0.0173, 0.0750)
H14: at (-9.096, -1.997, -2.063); force (0.0259, -0.0002, 0.0186)
H15: at (-4.187, -1.491, 4.203); force (0.0289, 0.0012, -0.0403)
H16: at (-2.059, -2.062, 1.267); force (0.0260, -0.0028, 0.0163)
H17: at (-3.727, 3.598, -0.871); force (-0.0849, 0.0279, -0.0458)
H18: at (-1.063, 4.728, 0.389); force (0.0345, 0.0415, 0.0036)
H19: at (1.987, 2.503, 2.178); force (-0.0058, -0.0262, -0.0242)
H20: at (6.135, 0.882, 2.974); force (0.0183, 0.0160, 0.0365)
H21: at (7.953, -2.335, -0.301); force (0.0441, -0.0135, 0.0075)
H22: at (5.714, -3.433, -4.064); force (-0.0168, 0.0209, 0.0283)
H23: at (1.204, -1.789, -4.647); force (-0.0112, -0.0055, -0.0263)

Bond to hydrogen, length, relaxed length, force on H away from its neighbour:
C1–H14 2.095 2.006 -0.0318
C3–H15 2.259 2.055 -0.0460
C3–H16 2.028 2.064 0.0137
C6–H17 1.846 2.058 0.1002
C6–H18 1.928 2.061 0.0530
C9–H19 2.168 2.040 -0.0330
C10–H20 1.932 2.043 0.0437
C11–H21 1.936 2.040 0.0458
C12–H22 2.182 2.042 -0.0389
C13–H23 1.969 2.042 0.0280